# Conformers (computed, isolated molecules, atoms numbered as in the SMILES, hydrogens last, from a machine-learned potential, ±0.004 eV)

## CC/C=C/C=C\C=C\C1CC1

conformer: shape, energy above the lowest (eV)
1: C1-C2-C3-C4 -121°; C3-C4-C5-C6 179°; C5-C6-C7-C8 -179°; C7-C8-C9-C10 20°, 0.000
2: C1-C2-C3-C4 1°; C3-C4-C5-C6 -179°; C5-C6-C7-C8 179°; C7-C8-C9-C10 -89°, 0.003
3: C1-C2-C3-C4 -120°; C3-C4-C5-C6 41°; C5-C6-C7-C8 -175°; C7-C8-C9-C10 145°, 0.084
4: C1-C2-C3-C4 -119°; C3-C4-C5-C6 175°; C5-C6-C7-C8 -41°; C7-C8-C9-C10 -90°, 0.136
5: C1-C2-C3-C4 -119°; C3-C4-C5-C6 42°; C5-C6-C7-C8 -175°; C7-C8-C9-C10 -39°, 0.148

## C#C[C@](O)(C#N)CC1CC1

1: C2-C3-O4-H12 -52°; C2-C3-C7-C8 60°; C3-C7-C8-C9 157°, 0.000
2: C2-C3-O4-H12 -52°; C2-C3-C7-C8 179°; C3-C7-C8-C9 -89°, 0.009

19
C#C[C@](O)(C#N)CC1CC1 conformer 1, 0.000 eV
C -1.235 -2.062 2.032
C -1.098 -0.966 1.554
C -0.930 0.390 1.007
O -1.161 1.373 1.999
C -1.895 0.578 -0.107
N -2.660 0.763 -0.954
C 0.502 0.617 0.511
C 0.923 -0.325 -0.579
C 2.035 0.090 -1.500
C 0.625 0.017 -2.013
H -1.358 -3.030 2.452
H -2.010 1.195 2.414
H 1.142 0.521 1.389
H 0.558 1.651 0.166
H 0.889 -1.374 -0.317
H 2.463 1.071 -1.349
H 2.735 -0.667 -1.818
H 0.366 -0.788 -2.682
H 0.110 0.946 -2.204

19
C#C[C@](O)(C#N)CC1CC1 conformer 2, 0.009 eV
C -3.240 -1.665 0.398
C -2.127 -1.234 0.553
C -0.758 -0.731 0.741
O 0.081 -1.722 1.303
C -0.813 0.451 1.641
N -0.859 1.359 2.356
C -0.137 -0.345 -0.608
C 1.259 0.192 -0.478
C 1.470 1.664 -0.267
C 1.807 1.039 -1.591
H -4.224 -2.043 0.263
H -0.344 -2.069 2.092
H -0.785 0.394 -1.083
H -0.157 -1.250 -1.216
H 1.958 -0.471 0.010
H 0.592 2.291 -0.215
H 2.280 1.971 0.376
H 2.847 0.921 -1.851
H 1.151 1.248 -2.424

## F[C@H]1N[C@H]1OC(F)(F)F

1: N3-C4-O5-C6 163°; C4-O5-C6-F7 -58°, 0.000
2: N3-C4-O5-C6 165°; C4-O5-C6-F7 -178°, 0.045

12
F[C@H]1N[C@H]1OC(F)(F)F conformer 1, 0.000 eV
F 1.667 0.974 0.983
C 0.963 -0.158 1.177
N -0.298 0.024 1.834
C -0.303 -0.358 0.449
O -0.794 0.665 -0.378
C -0.489 0.517 -1.680
F 0.823 0.439 -1.895
F -1.030 -0.595 -2.197
F -0.968 1.554 -2.333
H 1.605 -0.993 1.422
H -0.554 -0.721 2.467
H -0.622 -1.347 0.151

12
F[C@H]1N[C@H]1OC(F)(F)F conformer 2, 0.045 eV
F -1.381 -0.573 -1.402
C -0.043 -0.400 -1.515
N 0.449 0.950 -1.628
C 0.629 0.254 -0.374
O -0.208 0.693 0.669
C -0.278 -0.146 1.723
F -1.116 0.370 2.597
F -0.700 -1.360 1.381
F 0.911 -0.301 2.315
H 0.406 -1.155 -2.140
H -0.311 1.619 -1.562
H 1.642 0.049 -0.063

## F[C@H]1N[C@@H]1OC(F)(F)F

1: N3-C4-O5-C6 -163°; C4-O5-C6-F7 61°, 0.000
2: N3-C4-O5-C6 -155°; C4-O5-C6-F7 -178°, 0.007

12
F[C@H]1N[C@@H]1OC(F)(F)F conformer 1, 0.000 eV
F -0.274 0.202 -2.633
C 0.044 0.649 -1.398
N -0.952 1.473 -0.774
C -0.690 0.166 -0.223
O -0.003 0.177 1.010
C 0.557 -0.999 1.360
F 1.462 -1.412 0.472
F 1.151 -0.836 2.524
F -0.349 -1.972 1.474
H 1.092 0.893 -1.308
H -0.548 2.216 -0.218
H -1.490 -0.557 -0.284

12
F[C@H]1N[C@@H]1OC(F)(F)F conformer 2, 0.007 eV
F -1.664 -1.850 0.403
C -0.638 -1.062 0.817
N 0.696 -1.578 0.676
C 0.252 -0.549 -0.231
O 0.962 0.654 -0.065
C 0.299 1.753 -0.467
F 1.090 2.793 -0.300
F -0.821 1.955 0.230
F -0.055 1.689 -1.755
H -0.872 -0.523 1.721
H 0.717 -2.488 0.233
H 0.035 -0.796 -1.261

## C[C@H](CCO[C@H]1N[C@H]1P(C)C)c1ccccc1C(N)=O

1: C1-C2-C3-C4 177°; C2-C3-C4-O5 -64°; C3-C4-O5-C6 -175°; C4-O5-C6-N7 -172°; N7-C8-P9-C10 -95°, 0.000
2: C1-C2-C3-C4 170°; C2-C3-C4-O5 71°; C3-C4-O5-C6 -163°; C4-O5-C6-N7 -160°; N7-C8-P9-C10 178°, 0.000
3: C1-C2-C3-C4 78°; C2-C3-C4-O5 67°; C3-C4-O5-C6 83°; C4-O5-C6-N7 176°; N7-C8-P9-C10 -177°, 0.068
4: C1-C2-C3-C4 -65°; C2-C3-C4-O5 -163°; C3-C4-O5-C6 -78°; C4-O5-C6-N7 84°; N7-C8-P9-C10 -73°, 0.085
5: C1-C2-C3-C4 54°; C2-C3-C4-O5 175°; C3-C4-O5-C6 143°; C4-O5-C6-N7 -158°; N7-C8-P9-C10 -90°, 0.086

## C[C@H](CCO[C@H]1N[C@@H]1P(C)C)c1ccccc1C(N)=O

1: C1-C2-C3-C4 177°; C2-C3-C4-O5 -55°; C3-C4-O5-C6 175°; C4-O5-C6-N7 78°; N7-C8-P9-C10 97°, 0.000
2: C1-C2-C3-C4 178°; C2-C3-C4-O5 84°; C3-C4-O5-C6 -163°; C4-O5-C6-N7 82°; N7-C8-P9-C10 178°; hydrogen bond N19-H···O5 2.04 Å, 0.093
3: C1-C2-C3-C4 177°; C2-C3-C4-O5 71°; C3-C4-O5-C6 169°; C4-O5-C6-N7 -157°; N7-C8-P9-C10 -43°, 0.146
4: C1-C2-C3-C4 158°; C2-C3-C4-O5 -61°; C3-C4-O5-C6 -169°; C4-O5-C6-N7 -155°; N7-C8-P9-C10 -168°, 0.209
5: C1-C2-C3-C4 76°; C2-C3-C4-O5 56°; C3-C4-O5-C6 66°; C4-O5-C6-N7 69°; N7-C8-P9-C10 95°, 0.214